**Computed enthalpies of isomers (gas phase, 298.15 K)**

C10H18O2 (±0.2 kcal/mol):

isomer: relative enthalpy (kcal/mol)
C=C[C@@H](OC/C=C/OC)C(C)C: 0.0
C=C[C@@H](OC/C=C\OC)C(C)C: 1.2

C18H29N2OP (±0.3 kcal/mol):

CP(C)c1cc(N)cc(C[C@@H]2CC[C@@H]3NCCCOC[C@@H]23)c1: 0.0
CP(C)c1cc(N)cc(C[C@@H]2CC[C@H]3NCCCOC[C@@H]23)c1: 0.9
CP(C)c1cc(N)cc(C[C@@H]2CC[C@@H]3NCCCOC[C@H]23)c1: 2.7
CP(C)c1cc(N)cc(C[C@@H]2CC[C@H]3NCCCOC[C@H]23)c1: 4.2

C10H13N3O3S2 (±0.3 kcal/mol):

NC(=O)[C@@H]1CSC[C@H]1NC(=O)c1sccc1NO: 0.0
NC(=O)[C@@H]1CSC[C@@H]1NC(=O)c1sccc1NO: 0.9

C9H8N2O2 (±0.6 kcal/mol):

Nc1cccc2cc(C(=O)O)[nH]c12: 0.0
NC(=O)c1cccc2cc(O)[nH]c12: 0.8
OCc1nccc(-c2ccco2)n1: 39.3
OCc1ccnc(-c2ccco2)n1: 41.4
CC#Cc1nccc(CC(=O)O)n1: 48.4
C#CCc1nccc(CC(=O)O)n1: 50.4
CC(=O)Oc1ccc(C=[N+]=[N-])cc1: 53.9
CC#Cc1ccnc(OC(C)=O)n1: 54.4
CC#Cc1nccc(OC(C)=O)n1: 56.5
C#CCc1nccc(OC(C)=O)n1: 59.1
CC#Cc1ccnc(C(=O)OC)n1: 65.3
Cc1cc2cccc([N+](=O)[O-])c2[nH]1: 72.3